# Calculated acidities (isolated molecules, 298.15 K, ±0.5 kcal/mol)

## CC(=O)OC(C=O)CC1CCC1

ion formed,atom,deprotonation enthalpy (kcal/mol)
CC(=O)O[C-](C=O)CC1CCC1,C,358.6
[CH2-]C(=O)OC(C=O)CC1CCC1,C,360.1

## CC(=O)OC(C=O)CN

ion formed,atom,deprotonation enthalpy (kcal/mol)
CC(=O)O[C-](C=O)CN,C,356.4
[CH2-]C(=O)OC(C=O)CN,C,359.3
CC(=O)OC(C=O)C[NH-],N,381.3